Reaction energies, calculated (gas phase, 298.15 K, ±1.5 to 3 kJ/mol)

reaction: type | ΔH (kJ/mol)
CS(=O)(=O)c1ccc(Cl)[nH]1 + nitric acid (O[N+](=O)[O-]) -> CS(=O)(=O)c1[nH]c(Cl)cc1[N+](=O)[O-] + water (O): nitration of the aromatic ring with nitric acid | -106.7
CS(=O)(=O)c1ccc(Cl)[nH]1 + nitric acid (O[N+](=O)[O-]) -> CS(=O)(=O)c1cc([N+](=O)[O-])c(Cl)[nH]1 + water (O): nitration of the aromatic ring with nitric acid | -103.9
C=CCOC(C=C)[Si](C)(C)C + methane (C) -> propene (C=CC) + C=CC(OC)[Si](C)(C)C: exchange of groups with methane | 20.1
C=CCOC(C=C)[Si](C)(C)C + 1,3-butadiene (C=CC=C) -> C=CC(OCC1CC=CCC1)[Si](C)(C)C: Diels-Alder reaction with 1,3-butadiene | -168.9
CS(=O)(=O)C=O + hydrogen peroxide (OO) -> CS(=O)(=O)C(=O)O + water (O): oxidation of the C(=O)-H group with hydrogen peroxide | -353.4
CS(=O)(=O)C=O + chlorine (ClCl) -> O=CS(=O)(=O)CCl + hydrogen chloride (Cl): chlorination of a saturated carbon | -87.0
COC(c1ccccc1)S(C)=O + chlorine (ClCl) -> COC(c1ccc(Cl)cc1)S(C)=O + hydrogen chloride (Cl): chlorination of the aromatic ring | -122.1
COC(c1ccccc1)S(C)=O + chlorine (ClCl) -> CS(=O)C(OCCl)c1ccccc1 + hydrogen chloride (Cl): chlorination of a saturated carbon | -134.4
CC(=O)Oc1ccnc(C#N)n1 + water (O) -> CC(=O)Oc1ccnc(C(N)=O)n1: addition of water to the C≡N bond | -94.2
CC(=O)Oc1ccnc(C#N)n1 + chlorine (ClCl) -> CC(=O)Oc1nc(C#N)ncc1Cl + hydrogen chloride (Cl): chlorination of the aromatic ring | -107.7
[SiH3]C=CCl + hydrogen ([H][H]) -> [SiH3]CCCl: hydrogenation of the C=C bond | -120.3
[SiH3]C=CCl + bromine (BrBr) -> [SiH3]C(Br)C(Cl)Br: addition of bromine to the C=C bond | -91.2
COC(=O)c1cc[nH]n1 + chlorine (ClCl) -> COC(=O)c1cc(Cl)[nH]n1 + hydrogen chloride (Cl): chlorination of the aromatic ring | -107.6
COC(=O)c1cc[nH]n1 + chlorine (ClCl) -> O=C(OCCl)c1cc[nH]n1 + hydrogen chloride (Cl): chlorination of a saturated carbon | -118.0